Conformers (computed, gas phase, atoms numbered as in the SMILES, hydrogens last, ±0.004 eV):

O=C/C(=C/F)OB(O)[C@H]1C[C@H]2NCC[C@H]2N1

| conformer | shape | relative energy (eV) |
| --- | --- | --- |
| 1 | O1-C2-C3-C4 -178°; C2-C3-O6-B7 63°; C3-O6-B7-O8 17°; O6-B7-O8-H19 178°; O6-B7-C9-C10 38° | 0.000 |
| 2 | O1-C2-C3-C4 177°; C2-C3-O6-B7 -63°; C3-O6-B7-O8 -16°; O6-B7-O8-H19 179°; O6-B7-C9-C10 33° | 0.001 |
| 3 | O1-C2-C3-C4 0°; C2-C3-O6-B7 -118°; C3-O6-B7-O8 6°; O6-B7-O8-H19 179°; O6-B7-C9-C10 86°; hydrogen bond O8-H···N16 2.20 Å | 0.001 |
| 4 | O1-C2-C3-C4 -180°; C2-C3-O6-B7 -14°; C3-O6-B7-O8 8°; O6-B7-O8-H19 4°; O6-B7-C9-C10 -90°; hydrogen bond O8-H···O1 1.74 Å | 0.084 |
| 5 | O1-C2-C3-C4 178°; C2-C3-O6-B7 -64°; C3-O6-B7-O8 -16°; O6-B7-O8-H19 -179°; O6-B7-C9-C10 -90° | 0.105 |

O=C/C(=C/F)OB(O)[C@H]1C[C@@H]2NCC[C@@H]2N1

| conformer | shape | relative energy (eV) |
| --- | --- | --- |
| 1 | O1-C2-C3-C4 0°; C2-C3-O6-B7 -118°; C3-O6-B7-O8 7°; O6-B7-O8-H19 179°; O6-B7-C9-C10 81°; hydrogen bond O8-H···N16 2.14 Å | 0.000 |
| 2 | O1-C2-C3-C4 -1°; C2-C3-O6-B7 -117°; C3-O6-B7-O8 6°; O6-B7-O8-H19 -180°; O6-B7-C9-C10 46°; hydrogen bond O8-H···N16 2.13 Å | 0.012 |
| 3 | O1-C2-C3-C4 -177°; C2-C3-O6-B7 60°; C3-O6-B7-O8 20°; O6-B7-O8-H19 179°; O6-B7-C9-C10 32° | 0.022 |
| 4 | O1-C2-C3-C4 173°; C2-C3-O6-B7 -45°; C3-O6-B7-O8 158°; O6-B7-O8-H19 175°; O6-B7-C9-C10 -138° | 0.100 |
| 5 | O1-C2-C3-C4 -4°; C2-C3-O6-B7 -66°; C3-O6-B7-O8 1°; O6-B7-O8-H19 -178°; O6-B7-C9-C10 -79° | 0.172 |

C=C(/C=C/CC#N)C(N)=O

| conformer | shape | relative energy (eV) |
| --- | --- | --- |
| 1 | C1-C2-C3-C4 176°; C3-C4-C5-C6 0°; C1-C2-C8-N9 39°; C2-C8-N9-H17 176° | 0.000 |
| 2 | C1-C2-C3-C4 180°; C3-C4-C5-C6 -120°; C1-C2-C8-N9 40°; C2-C8-N9-H17 175° | 0.053 |
| 3 | C1-C2-C3-C4 43°; C3-C4-C5-C6 -6°; C1-C2-C8-N9 -173°; C2-C8-N9-H17 174° | 0.076 |
| 4 | C1-C2-C3-C4 -176°; C3-C4-C5-C6 -123°; C1-C2-C8-N9 -39°; C2-C8-N9-H17 -18° | 0.078 |
| 5 | C1-C2-C3-C4 -36°; C3-C4-C5-C6 -125°; C1-C2-C8-N9 31°; C2-C8-N9-H17 174° | 0.097 |

18
C=C(/C=C/CC#N)C(N)=O conformer 1, 0.000 eV
C 1.2719 1.7561 0.8749
C 0.3977 1.0351 0.1550
C 0.1257 -0.3595 0.4997
C -0.7689 -1.1557 -0.0932
C -1.0053 -2.5910 0.2876
C -0.1506 -3.0567 1.3781
N 0.5359 -3.4001 2.2422
C -0.3380 1.6765 -0.9861
N 0.4000 2.5446 -1.7314
O -1.5149 1.4654 -1.2140
H 1.7831 1.3160 1.7199
H 1.4627 2.7970 0.6592
H 0.7282 -0.7524 1.3121
H -1.3974 -0.7742 -0.8849
H -0.8415 -3.2384 -0.5757
H -2.0462 -2.7317 0.5839
H -0.0427 2.9371 -2.5427
H 1.4005 2.5321 -1.6845

18
C=C(/C=C/CC#N)C(N)=O conformer 2, 0.053 eV
C 0.0840 -1.3261 -2.1233
C -0.0166 -0.3649 -1.1922
C 0.6136 -0.5240 0.1169
C 0.5837 0.3586 1.1201
C 1.2673 0.0977 2.4321
C 0.3199 0.1150 3.5510
N -0.4383 0.1288 4.4233
C -0.7429 0.9118 -1.5079
N -1.8833 0.7594 -2.2353
O -0.3254 2.0030 -1.1699
H -0.3489 -1.2111 -3.1060
H 0.6355 -2.2339 -1.9203
H 1.1374 -1.4642 0.2583
H 0.0815 1.3084 1.0037
H 1.7707 -0.8683 2.4213
H 2.0216 0.8622 2.6257
H -2.4326 1.5840 -2.3981
H -2.3272 -0.1365 -2.2992

18
C=C(/C=C/CC#N)C(N)=O conformer 3, 0.076 eV
C 1.2495 0.9566 -1.8128
C 0.7971 -0.0532 -1.0619
C 0.1533 0.1470 0.2467
C -0.7474 1.1032 0.4836
C -1.3960 1.3695 1.8151
C -1.0555 0.3698 2.8257
N -0.7750 -0.4438 3.5972
C 0.9734 -1.4480 -1.5994
N 0.3785 -2.4334 -0.8738
O 1.6135 -1.6811 -2.6062
H 1.7008 0.7454 -2.7709
H 1.1900 1.9789 -1.4688
H 0.4388 -0.5203 1.0546
H -1.0601 1.7576 -0.3211
H -2.4813 1.3896 1.7074
H -1.1033 2.3523 2.1889
H 0.4063 -3.3613 -1.2551
H -0.2826 -2.2290 -0.1492

18
C=C(/C=C/CC#N)C(N)=O conformer 4, 0.078 eV
C 0.3819 -1.9056 1.5454
C 0.1664 -0.7087 0.9768
C -0.0063 -0.5949 -0.4708
C -0.1494 0.5352 -1.1704
C -0.3696 0.5243 -2.6566
C 0.6451 1.3031 -3.3732
N 1.4429 1.9213 -3.9364
C 0.1435 0.5309 1.8250
N -0.4520 0.3850 3.0415
O 0.6467 1.5794 1.4698
H 0.4351 -2.8001 0.9401
H 0.5481 -2.0084 2.6074
H -0.0199 -1.5433 -0.9991
H -0.1013 1.4967 -0.6790
H -1.3427 0.9562 -2.8980
H -0.3583 -0.4948 -3.0414
H -1.0610 -0.3902 3.2192
H -0.5493 1.2140 3.5995

CP(C)/C(=C/S)N1C[C@](C)(F)[C@H]1[N+](=O)[O-]

| conformer | shape | relative energy (eV) |
| --- | --- | --- |
| 1 | C1-P2-C4-C5 -8°; C4-C5-S6-H23 136°; P2-C4-N7-C8 4°; C9-C12-N13-O14 -97° | 0.000 |
| 2 | C1-P2-C4-C5 98°; C4-C5-S6-H23 -42°; P2-C4-N7-C8 3°; C9-C12-N13-O14 80° | 0.006 |
| 3 | C1-P2-C4-C5 101°; C4-C5-S6-H23 117°; P2-C4-N7-C8 -18°; C9-C12-N13-O14 91° | 0.016 |
| 4 | C1-P2-C4-C5 -56°; C4-C5-S6-H23 120°; P2-C4-N7-C8 -169°; C9-C12-N13-O14 -88° | 0.027 |
| 5 | C1-P2-C4-C5 -38°; C4-C5-S6-H23 -32°; P2-C4-N7-C8 -3°; C9-C12-N13-O14 -100° | 0.034 |

CP(C)/C(=C\S)N1C[C@](C)(F)[C@@H]1[N+](=O)[O-]

| conformer | shape | relative energy (eV) |
| --- | --- | --- |
| 1 | C1-P2-C4-C5 121°; C4-C5-S6-H23 1°; P2-C4-N7-C8 -176°; C9-C12-N13-O14 101° | 0.000 |
| 2 | C1-P2-C4-C5 52°; C4-C5-S6-H23 -138°; P2-C4-N7-C8 164°; C9-C12-N13-O14 93° | 0.010 |
| 3 | C1-P2-C4-C5 -134°; C4-C5-S6-H23 -179°; P2-C4-N7-C8 -176°; C9-C12-N13-O14 101° | 0.029 |
| 4 | C1-P2-C4-C5 -124°; C4-C5-S6-H23 -1°; P2-C4-N7-C8 -46°; C9-C12-N13-O14 107° | 0.078 |

CCOC(F)(F)OCCc1cnsc1

| conformer | shape | relative energy (eV) |
| --- | --- | --- |
| 1 | C1-C2-O3-C4 -180°; C2-O3-C4-F5 178°; O3-C4-O7-C8 176°; C4-O7-C8-C9 180°; O7-C8-C9-C10 60° | 0.000 |
| 2 | C1-C2-O3-C4 -173°; C2-O3-C4-F5 62°; O3-C4-O7-C8 60°; C4-O7-C8-C9 -170°; O7-C8-C9-C10 66° | 0.022 |
| 3 | C1-C2-O3-C4 176°; C2-O3-C4-F5 180°; O3-C4-O7-C8 -179°; C4-O7-C8-C9 -172°; O7-C8-C9-C10 67° | 0.032 |
| 4 | C1-C2-O3-C4 -179°; C2-O3-C4-F5 58°; O3-C4-O7-C8 -179°; C4-O7-C8-C9 -180°; O7-C8-C9-C10 179° | 0.033 |